Geometry of C=C/C=C(/Br)C(=O)c1ccc(F)cc1, C11H8BrFO (calculated, gas phase, Å, at the energy minimum):

22
C=C/C=C(/Br)C(=O)c1ccc(F)cc1 C11H8BrFO
C 3.464 -0.082 -2.620
C 2.296 0.224 -2.042
C 1.078 -0.506 -2.346
C -0.108 -0.277 -1.765
Br -1.629 -1.281 -2.269
C -0.361 0.784 -0.734
O -0.099 1.942 -0.989
C -0.902 0.378 0.588
C -1.431 1.367 1.421
C -1.904 1.044 2.682
C -1.823 -0.277 3.096
F -2.274 -0.595 4.316
C -1.296 -1.279 2.302
C -0.838 -0.942 1.035
H 3.540 -0.888 -3.338
H 4.363 0.470 -2.391
H 2.235 1.042 -1.337
H 1.147 -1.296 -3.085
H -1.463 2.386 1.062
H -2.325 1.787 3.343
H -1.251 -2.291 2.673
H -0.421 -1.710 0.398

Rotational constants (GHz): 0.746, 0.299, 0.250